A molecule relaxed and distorted, calculated positions (nm). Atoms in the order of the SMILES, hydrogens last

**CO[C@](C)(O)C(C)C**

Relaxed:
C1: at (0.0937, 0.2225, -0.0439)
O2: at (0.0516, 0.1097, -0.1185)
C3: at (-0.0433, 0.0258, -0.0549)
C4: at (-0.0711, -0.0831, -0.1565)
O5: at (-0.1612, 0.0988, -0.0270)
C6: at (0.0063, -0.0254, 0.0808)
C7: at (-0.0943, -0.1187, 0.1472)
C8: at (0.1427, -0.0923, 0.0698)
H9: at (0.1642, 0.1949, 0.0348)
H10: at (0.0090, 0.2746, 0.0004)
H11: at (0.1439, 0.2883, -0.1142)
H12: at (-0.1038, -0.0367, -0.2495)
H13: at (0.0189, -0.1404, -0.1776)
H14: at (-0.1491, -0.1496, -0.1206)
H15: at (-0.1971, 0.1278, -0.1112)
H16: at (0.0155, 0.0633, 0.1440)
H17: at (-0.0626, -0.1411, 0.2490)
H18: at (-0.1934, -0.0739, 0.1510)
H19: at (-0.1011, -0.2135, 0.0937)
H20: at (0.2152, -0.0291, 0.0190)
H21: at (0.1807, -0.1159, 0.1692)
H22: at (0.1356, -0.1861, 0.0146)

31.8 kJ/mol higher:
C1: at (0.0929, 0.2240, -0.0433)
O2: at (0.0540, 0.1087, -0.1200)
C3: at (-0.0455, 0.0244, -0.0547)
C4: at (-0.0748, -0.0827, -0.1573)
O5: at (-0.1596, 0.0986, -0.0284)
C6: at (0.0031, -0.0232, 0.0801)
C7: at (-0.0968, -0.1187, 0.1455)
C8: at (0.1414, -0.0950, 0.0707)
H9: at (0.1636, 0.1904, 0.0361)
H10: at (0.0122, 0.2774, -0.0018)
H11: at (0.1438, 0.2866, -0.1121)
H12: at (-0.0997, -0.0337, -0.2461)
H13: at (0.0146, -0.1409, -0.1754)
H14: at (-0.1497, -0.1450, -0.1189)
H15: at (-0.1994, 0.1276, -0.1122)
H16: at (0.0173, 0.0607, 0.1448)
H17: at (-0.0603, -0.1426, 0.2442)
H18: at (-0.1947, -0.0695, 0.1498)
H19: at (-0.1014, -0.2122, 0.0957)
H20: at (0.2153, -0.0288, 0.0203)
H21: at (0.1794, -0.1166, 0.1661)
H22: at (0.1369, -0.1891, 0.0141)